Calculated bonds broken and formed (isolated molecules, 298.15 K, bond dissociation enthalpies in kcal/mol, ±0.6 kcal/mol)

NC=CC=Cc1ccncc1 + chlorine, ClCl -> hydrogen chloride, Cl + NC=CC=Cc1ccncc1Cl; broken H-C in NC=CC=Cc1ccncc1 112.3, Cl-Cl in chlorine, ClCl 57.8; formed H-Cl in hydrogen chloride, Cl 103.0, C-Cl in NC=CC=Cc1ccncc1Cl 95.7; ΔH 170.1 - 198.7 = -28.6 kcal/mol

CC(=O)C(NC(=O)c1ccccc1)C1CC1 + bromine, BrBr -> bromocyclopropane, BrC1CC1 + CC(=O)C(Br)NC(=O)c1ccccc1; broken C-C in CC(=O)C(NC(=O)c1ccccc1)C1CC1 80.9, Br-Br in bromine, BrBr 46.0; formed C-Br in bromocyclopropane, BrC1CC1 77.5, C-Br in CC(=O)C(Br)NC(=O)c1ccccc1 51.5; ΔH 126.9 - 129.0 = -2.1 kcal/mol

C#Cc1cccc(CCS)c1 + chloromethane, CCl -> propyne, C#CC + SCCc1cccc(Cl)c1; broken C-C in C#Cc1cccc(CCS)c1 139.7, C-Cl in chloromethane, CCl 83.6; formed C-C in propyne, C#CC 126.2, C-Cl in SCCc1cccc(Cl)c1 96.9; ΔH 223.3 - 223.1 = 0.2 kcal/mol

NCNC(=O)NCC(F)(F)F + hydrogen peroxide, OO -> O=C(NCO)NCC(F)(F)F + hydroxylamine, NO; broken C-N in NCNC(=O)NCC(F)(F)F 84.3, O-O in hydrogen peroxide, OO 50.1; formed C-O in O=C(NCO)NCC(F)(F)F 94.4, N-O in hydroxylamine, NO 63.6; ΔH 134.4 - 158.0 = -23.6 kcal/mol

CN(C)c1ncc[nH]1 + chlorine, ClCl -> hydrogen chloride, Cl + CN(C)c1nc(Cl)c[nH]1; broken H-C in CN(C)c1ncc[nH]1 117.5, Cl-Cl in chlorine, ClCl 57.8; formed H-Cl in hydrogen chloride, Cl 103.0, C-Cl in CN(C)c1nc(Cl)c[nH]1 100.6; ΔH 175.3 - 203.6 = -28.3 kcal/mol